**Computed bonds broken and formed (gas phase, 298.15 K, bond dissociation enthalpies in kJ/mol, ±2 kJ/mol)**

O=C(C=COc1ccccc1)CS + hydrogen sulfide (S) -> thiophenol (Sc1ccccc1) + O=C(C=CO)CS; broken C-O in O=C(C=COc1ccccc1)CS 334.5, S-H in hydrogen sulfide (S) 380.5; formed C-S in thiophenol (Sc1ccccc1) 366.4, O-H in O=C(C=CO)CS 394.1; ΔH 715.0 - 760.5 = -45.5 kJ/mol

O=C(C=CS)Cc1ccco1 + hydrogen chloride (Cl) -> O=C(C=CS)C(Cl)c1ccco1 + hydrogen ([H][H]); broken C-H in O=C(C=CS)Cc1ccco1 339.6, Cl-H in hydrogen chloride (Cl) 431.1; formed C-Cl in O=C(C=CS)C(Cl)c1ccco1 257.6, H-H in hydrogen ([H][H]) 435.4; ΔH 770.7 - 693.0 = 77.7 kJ/mol

O=C(C=Cc1ccc(F)cc1)CF + chloromethane (CCl) -> CC(=O)C=Cc1ccc(F)cc1 + FCCl; broken C-C in O=C(C=Cc1ccc(F)cc1)CF 346.6, C-Cl in chloromethane (CCl) 349.7; formed C-C in CC(=O)C=Cc1ccc(F)cc1 351.9, C-Cl in FCCl 355.1; ΔH 696.3 - 707.0 = -10.7 kJ/mol